Calculated geometry (isolated molecules, Å, at the energy minimum):

C=C/C=N/OC(=O)CB(O)O, C5H8BNO4

Rotational constants (GHz): 4.396, 0.362, 0.341

19
C5H8BNO4
H -1.3098 -1.4413 2.0598
C 2.2758 -0.3820 -4.1766
C -0.1639 0.0154 1.0985
O -3.2711 0.3502 3.2577
H 1.4195 -0.8440 -4.6490
H 0.2059 -0.7580 -2.4823
B -1.9608 0.4561 2.9062
H 3.1045 0.4121 -2.3994
H 3.1459 -0.2010 -4.7884
O -1.1314 1.2624 3.6069
O -0.1027 -0.3119 -0.2212
H -2.2286 -0.5150 0.9057
N 1.1341 0.0369 -0.8171
H -3.4711 0.8894 4.0261
O 0.7207 0.5677 1.6973
C 1.0907 -0.2956 -2.0519
H -0.2409 1.2347 3.2285
C -1.4710 -0.4264 1.6809
C 2.2542 -0.0498 -2.8818

C(#Cc1nccs1)/C=N\c1ccccc1OCc1cccnc1, C18H13N3OS

Rotational constants (GHz): 0.418, 0.180, 0.164

36
C18H13N3OS
H 1.5327 5.2085 -0.3722
H -0.3667 -0.9211 2.3536
H -1.2775 3.9730 2.2808
C -1.1946 0.7397 1.2854
C 0.2290 0.7539 -1.7218
H 0.1731 1.9447 2.4265
N -3.1896 1.8432 0.5118
N -1.0467 -2.5480 -2.1609
C -2.4096 0.7613 0.6057
N 1.8333 1.8735 -0.3060
O -0.7698 -1.4260 0.3894
C 1.8542 -4.3979 -0.8457
C 1.4390 4.1462 -0.5160
C 2.0211 -3.8246 0.4076
H 2.8126 -4.1613 1.0614
H -1.9893 -1.1031 -3.2113
H -3.4146 3.8212 1.0201
H 0.7094 -0.2006 1.1379
C 2.1661 3.1450 0.0642
C -2.7684 2.9577 1.1119
C -1.1828 -1.3277 -2.5211
C 0.8517 1.9013 -1.1775
C 1.1584 -2.8228 0.8396
C -0.0196 -2.9252 -1.2696
C -0.3785 -0.2173 -2.1153
S 0.2841 3.4832 -1.5792
H -2.7613 -0.1303 0.1060
H 1.2808 -2.3992 1.8250
C -0.7745 1.9132 1.9034
H 2.5133 -5.1850 -1.1811
C 0.8234 -3.9600 -1.6662
C -0.3259 -0.4835 1.3512
C -1.5742 3.0423 1.8190
H 0.6611 -4.3985 -2.6406
C 0.1365 -2.3699 0.0102
H 2.9640 3.2943 0.7741

CSCOC[Si](C)(C)C, C6H16OSSi

Rotational constants (GHz): 2.003, 0.530, 0.513

25
C6H16OSSi
H -0.5941 -2.3925 -2.9582
Si -0.6139 -0.7088 -1.1409
O 0.0977 1.3242 0.4820
H -2.5909 0.6965 -0.7089
H 0.4308 2.8538 1.7330
H -2.1180 0.8014 -2.4045
C -2.2306 0.1193 -1.5608
H 1.5855 0.1339 -0.3418
C 0.6373 0.6045 -0.6280
H -1.5601 -2.6643 0.0596
H 0.8578 1.3017 -1.4479
C 1.0056 2.2232 1.0574
S 2.3470 1.4442 1.9859
H 0.2265 -0.9188 -3.4645
H 1.0435 -2.0623 -2.3990
C 0.0810 -1.6023 -2.6267
H 1.4915 2.8416 0.2970
H 0.1065 -2.3636 0.5535
H 0.8264 1.4279 3.8560
H -1.1942 -1.3433 1.1717
H -2.9949 -0.6139 -1.8221
C -0.8370 -1.8816 0.2928
H 2.0213 0.1194 3.9178
H 0.6290 -0.0128 2.8264
C 1.3463 0.6727 3.2701

CCCC(=O)C[C@@H](O)[C@@H]1CO1, C8H14O3

Rotational constants (GHz): 2.910, 0.455, 0.420

25
C8H14O3
H 1.9144 1.6803 0.0316
H 1.8790 0.6014 1.4003
H -0.6232 -0.1887 1.3755
C 1.9521 0.6219 0.3091
H 3.4619 -1.3991 1.4873
O -1.9128 -1.4167 -0.6088
O -3.2958 1.8020 0.3663
H -4.1145 1.1252 -1.4787
C 3.2404 -0.0255 -0.1725
C -0.6010 0.3493 0.4221
H 3.2273 -0.0686 -1.2612
C -1.8246 -0.0216 -0.4017
H -3.2775 -0.1358 1.2387
H 4.3702 -1.8612 0.0513
C 0.6997 0.0010 -0.2622
H 2.6253 -2.0845 0.0909
C -3.0783 0.3920 0.3117
C -4.1936 0.9934 -0.4073
H -0.6134 1.4155 0.6602
H -5.1943 0.9172 -0.0044
C 3.4349 -1.4239 0.3969
H -1.1034 -1.6607 -1.0719
O 0.7298 -0.7348 -1.2304
H 4.0790 0.6098 0.1148
H -1.7816 0.5121 -1.3577